Weakest bonds, calculated (isolated molecules, 298.15 K, machine-learned potential, ±2 kJ/mol):

| molecule | weakest bond | bond dissociation enthalpy (kJ/mol) |
| --- | --- | --- |
| O=[N+]([O-])Nc1ccccn1 | N-N | 157 |
| O=C(OO)C1CCCCC1 | O-O | 193 |
| C#CC1CCN([N+](=O)[O-])C1 | N-N | 192 |
| OOCCCl | O-O | 184 |